# Proton affinities of OCc1cccc(Cl)c1 (calculated, gas phase, 298.15 K, machine-learned potential, ±2 kJ/mol)

| ion formed | atom | proton affinity (kJ/mol) |
| --- | --- | --- |
| [OH2+]Cc1cccc(Cl)c1 | O | 784.6 |